## Computed bond strengths (isolated molecules, 298.15 K, some bonds left out, machine-learned potential, ±2 kJ/mol)

### C#CC1C=C1

bond: radicals formed; bond dissociation enthalpy (kJ/mol)
C-H: [C]#CC1C=C1 + [H]; 549
C-C: [C]#C + [CH]1C=C1; 528
C-H: C#CC1[C]=C1 + [H]; 452
C-H: C#C[C]1C=C1 + [H]; 395

### CS(=O)(=O)C1CCCC1Br

C-H: [CH2]S(=O)(=O)C1CCCC1Br + [H]; 437
C-H: CS(=O)(=O)C1C[CH]CC1Br + [H]; 412
C-H: CS(=O)(=O)C1[CH]CCC1Br + [H]; 405
C-H: CS(=O)(=O)C1CC[CH]C1Br + [H]; 397
C-H: CS(=O)(=O)C1CCC[C]1Br + [H]; 397
C-H: CS(=O)(=O)[C]1CCCC1Br + [H]; 392
C-S: [CH3] + O=[S](=O)C1CCCC1Br; 301
C-Br: CS(=O)(=O)C1[CH]CCC1 + [Br]; 286
C-S: C[S](=O)=O + BrC1[CH]CCC1; 276

### NC(=O)COC(=O)NCc1ccccc1

N-H: [NH]C(=O)COC(=O)NCc1ccccc1 + [H]; 475
C-H: NC(=O)COC(=O)NCc1cc[c]cc1 + [H]; 475
C-H: NC(=O)COC(=O)NCc1c[c]ccc1 + [H]; 473
C-H: NC(=O)COC(=O)NCc1[c]cccc1 + [H]; 473
N-H: NC(=O)COC(=O)[N]Cc1ccccc1 + [H]; 447
C-N: NC(=O)CO[C]=O + [NH]Cc1ccccc1; 433
C-N: [NH2] + O=[C]COC(=O)NCc1ccccc1; 419
C-O: NC(=O)C[O] + O=[C]NCc1ccccc1; 411
C-C: [CH2]NC(=O)OCC(N)=O + [c]1ccccc1; 406
C-H: NC(=O)[CH]OC(=O)NCc1ccccc1 + [H]; 391
C-C: N[C]=O + [CH2]OC(=O)NCc1ccccc1; 362
C-O: [CH2]C(N)=O + [O]C(=O)NCc1ccccc1; 359
C-N: [NH]C(=O)OCC(N)=O + [CH2]c1ccccc1; 355
C-H: NC(=O)COC(=O)N[CH]c1ccccc1 + [H]; 348

### CCN(CS(C)(=O)=O)c1c(Br)c(N)nn1C(C)(C)OCBr

C-N: CCN(CS(C)(=O)=O)c1c(Br)[c]nn1C(C)(C)OCBr + [NH2]; 467
C-H: [CH2]S(=O)(=O)CN(CC)c1c(Br)c(N)nn1C(C)(C)OCBr + [H]; 436
C-H: [CH2]C(C)(OCBr)n1nc(N)c(Br)c1N(CC)CS(C)(=O)=O + [H]; 430
C-H: [CH2]CN(CS(C)(=O)=O)c1c(Br)c(N)nn1C(C)(C)OCBr + [H]; 429
C-N: CC[N]CS(C)(=O)=O + CC(C)(OCBr)n1[c]c(Br)c(N)n1; 420
C-H: CCN(CS(C)(=O)=O)c1c(Br)c(N)nn1C(C)(C)O[CH]Br + [H]; 411
C-H: C[CH]N(CS(C)(=O)=O)c1c(Br)c(N)nn1C(C)(C)OCBr + [H]; 395
N-H: CCN(CS(C)(=O)=O)c1c(Br)c([NH])nn1C(C)(C)OCBr + [H]; 388
C-H: CCN([CH]S(C)(=O)=O)c1c(Br)c(N)nn1C(C)(C)OCBr + [H]; 370
C-Br: CCN(CS(C)(=O)=O)c1[c]c(N)nn1C(C)(C)OCBr + [Br]; 369
C-C: CCN(CS(C)(=O)=O)c1c(Br)c(N)nn1[C](C)OCBr + [CH3]; 363
C-O: CCN(CS(C)(=O)=O)c1c(Br)c(N)nn1C(C)(C)[O] + [CH2]Br; 362
C-C: [CH3] + [CH2]N(CS(C)(=O)=O)c1c(Br)c(N)nn1C(C)(C)OCBr; 356
C-O: CCN(CS(C)(=O)=O)c1c(Br)c(N)nn1[C](C)C + [O]CBr; 349
C-N: CC[N]c1c(Br)c(N)nn1C(C)(C)OCBr + [CH2]S(C)(=O)=O; 293
C-Br: [CH2]OC(C)(C)n1nc(N)c(Br)c1N(CC)CS(C)(=O)=O + [Br]; 289
C-N: CCN(CS(C)(=O)=O)C1=C(Br)C(N)=N[N]1 + C[C](C)OCBr; 287
C-N: [CH2]C + CC(C)(OCBr)n1nc(N)c(Br)c1[N]CS(C)(=O)=O; 286
C-S: CCN(C[S](=O)=O)c1c(Br)c(N)nn1C(C)(C)OCBr + [CH3]; 282
C-S: [CH2]N(CC)c1c(Br)c(N)nn1C(C)(C)OCBr + C[S](=O)=O; 266

### CC(C)(C)c1cccc(C=CC[N+](=O)[O-])c1

C-C: CC(C)(C)c1c[c]ccc1 + [CH]=CC[N+](=O)[O-]; 492
C-H: CC(C)(C)c1cc[c]c(C=CC[N+](=O)[O-])c1 + [H]; 474
C-H: CC(C)(C)c1c[c]cc(C=CC[N+](=O)[O-])c1 + [H]; 471
C-H: CC(C)(C)c1[c]ccc(C=CC[N+](=O)[O-])c1 + [H]; 467
C-H: CC(C)(C)c1cccc(C=[C]C[N+](=O)[O-])c1 + [H]; 465
C-H: CC(C)(C)c1[c]c(C=CC[N+](=O)[O-])ccc1 + [H]; 464
C-H: CC(C)(C)c1cccc([C]=CC[N+](=O)[O-])c1 + [H]; 436
C-C: [CH]=Cc1cccc(C(C)(C)C)c1 + [CH2][N+](=O)[O-]; 427
C-H: [CH2]C(C)(C)c1cccc(C=CC[N+](=O)[O-])c1 + [H]; 427
C-C: C[C](C)C + O=[N+]([O-])CC=Cc1c[c]ccc1; 413
C-H: CC(C)(C)c1cccc(C=C[CH][N+](=O)[O-])c1 + [H]; 330
C-C: [CH3] + C[C](C)c1cccc(C=CC[N+](=O)[O-])c1; 318
C-N: [CH2]C=Cc1cccc(C(C)(C)C)c1 + O=[N+][O-]; 175

### COC(=O)COC(=O)C(C)N

C-H: [CH2]C(N)C(=O)OCC(=O)OC + [H]; 430
C-O: COC(=O)C[O] + CC(N)[C]=O; 425
N-H: COC(=O)COC(=O)C(C)[NH] + [H]; 424
C-O: C[O] + CC(N)C(=O)OC[C]=O; 421
C-H: [CH2]OC(=O)COC(=O)C(C)N + [H]; 418
C-H: COC(=O)[CH]OC(=O)C(C)N + [H]; 392
C-C: CO[C]=O + [CH2]OC(=O)C(C)N; 383
C-O: [CH3] + CC(N)C(=O)OCC([O])=O; 376
C-C: COC(=O)CO[C]=O + C[CH]N; 370
C-N: C[CH]C(=O)OCC(=O)OC + [NH2]; 336
C-H: COC(=O)COC(=O)[C](C)N + [H]; 334
C-C: COC(=O)COC(=O)[CH]N + [CH3]; 299